## Calculated bond dissociation enthalpy by substituent (isolated molecules, 298.15 K, ±0.5 kcal/mol)

substituent: molecule; product; bond dissociation enthalpy (kcal/mol)
- acetamido: CC(=O)NPCOc1ccccc1; CC(=O)N[P]COc1ccccc1 + [H]; 78.6
- 2-oxopropyl: CC(=O)CPCOc1ccccc1; CC(=O)C[P]COc1ccccc1 + [H]; 80.7
- carboxymethyl: O=C(O)CPCOc1ccccc1; O=C(O)C[P]COc1ccccc1 + [H]; 82.1
- H: PCOc1ccccc1; [PH]COc1ccccc1 + [H]; 82.2
- aminomethyl: NCPCOc1ccccc1; NC[P]COc1ccccc1 + [H]; 82.8

- mercapto: CC#CNC(=S)NS; CC#CN[C]=S + [NH]S; 76.1
- cyano: CC#CNC(=S)NC#N; CC#CN[C]=S + N#C[NH]; 80.8
- methyl: CC#CNC(=S)NC; CC#CN[C]=S + C[NH]; 97.0
- H: CC#CNC(N)=S; CC#CN[C]=S + [NH2]; 98.5
- carbamoyl: CC#CNC(=S)NC(N)=O; CC#CN[C]=S + [NH]C(N)=O; 100.0

- methylthio: CSc1ccc(Cc2ccccc2)[nH]1; CSC1=CC=C(Cc2ccccc2)[N]1 + [H]; 85.3
- vinyl: C=Cc1ccc(Cc2ccccc2)[nH]1; C=CC1=CC=C(Cc2ccccc2)[N]1 + [H]; 86.9
- tert-butyl: CC(C)(C)c1ccc(Cc2ccccc2)[nH]1; CC(C)(C)C1=CC=C(Cc2ccccc2)[N]1 + [H]; 89.1
- aminomethyl: NCc1ccc(Cc2ccccc2)[nH]1; NCC1=CC=C(Cc2ccccc2)[N]1 + [H]; 90.7
- formyl: O=Cc1ccc(Cc2ccccc2)[nH]1; O=CC1=CC=C(Cc2ccccc2)[N]1 + [H]; 96.1